# Computed isomers (isolated molecules, 298.15 K, machine-learned potential, ±0.8 kJ/mol)

## C5H10N2OS

isomer,ΔH relative to the lowest isomer listed (kJ/mol)
CN(C)[C@H]1C(=O)N[C@@H]1S,2
CN(C)[C@H]1C(=O)N[C@H]1S,0

## C5H9ClO2

isomer,ΔH relative to the lowest isomer listed (kJ/mol)
OC[C@H]1CO[C@H](Cl)C1,0
OC[C@H]1CO[C@@H](Cl)C1,0

## C6H9NO3

isomer,ΔH relative to the lowest isomer listed (kJ/mol)
C=C[C@H]1CO[C@@H]([N+](=O)[O-])C1,3
C=C[C@H]1CO[C@H]([N+](=O)[O-])C1,0